Vibrations of CC(C)(C)CC(=C=O)c1ccco1, C11H14O2, calculated (isolated molecules, harmonic)

Vibrational wavenumbers, cm⁻¹: 40, 44, 73, 97, 114, 195, 214, 236, 274, 288, 296, 338, 362, 385, 401, 432, 467, 512, 566, 601, 673, 729, 735, 756, 789, 868, 878, 898, 916, 932, 952, 955, 960, 1020, 1039, 1052, 1081, 1101, 1174, 1200, 1240, 1247, 1286, 1306, 1315, 1352, 1386, 1402, 1404, 1419, 1429, 1479, 1486, 1490, 1493, 1513, 1514, 1524, 1559, 1635, 2172, 3022, 3024, 3028, 3034, 3079, 3097, 3100, 3101, 3105, 3108, 3115, 3260, 3272, 3298
Zero-point energy: 141.4 kcal/mol
Entropy at 298.15 K (vibrations below 60 cm^-1 counted as 60): 475.9 J/(mol K)
Rotational constants (GHz): 1.224, 0.564, 0.432